# Calculated conformers (isolated molecules, atoms numbered as in the SMILES, hydrogens last, ±0.4 kJ/mol)

## COCC/C(=N\CCC(=O)O)OC

conformer,shape,ΔE (kJ/mol)
1,C1-O2-C3-C4 179°; O2-C3-C4-C5 -179°; C3-C4-C5-N6 -81°; C5-N6-C7-C8 -143°; N6-C7-C8-C9 -61°; hydrogen bond O11-H···N6 1.77 Å,0.0
2,C1-O2-C3-C4 -107°; O2-C3-C4-C5 63°; C3-C4-C5-N6 -98°; C5-N6-C7-C8 139°; N6-C7-C8-C9 61°; hydrogen bond O11-H···N6 1.77 Å,1.7
3,C1-O2-C3-C4 -82°; O2-C3-C4-C5 -65°; C3-C4-C5-N6 96°; C5-N6-C7-C8 151°; N6-C7-C8-C9 60°; hydrogen bond O11-H···N6 1.77 Å,1.9
4,C1-O2-C3-C4 82°; O2-C3-C4-C5 67°; C3-C4-C5-N6 -102°; C5-N6-C7-C8 176°; N6-C7-C8-C9 -179°,6.9

## COCC/C(=N/CCCl)OC

conformer,shape,ΔE (kJ/mol)
1,C1-O2-C3-C4 173°; O2-C3-C4-C5 -64°; C3-C4-C5-N6 -76°; C5-N6-C7-C8 -166°; N6-C7-C8-Cl9 68°,0.0
2,C1-O2-C3-C4 179°; O2-C3-C4-C5 -179°; C3-C4-C5-N6 -4°; C5-N6-C7-C8 -176°; N6-C7-C8-Cl9 68°,0.1
3,C1-O2-C3-C4 179°; O2-C3-C4-C5 -179°; C3-C4-C5-N6 0°; C5-N6-C7-C8 84°; N6-C7-C8-Cl9 177°,0.2
4,C1-O2-C3-C4 175°; O2-C3-C4-C5 -64°; C3-C4-C5-N6 -81°; C5-N6-C7-C8 -84°; N6-C7-C8-Cl9 -176°,0.2
5,C1-O2-C3-C4 -174°; O2-C3-C4-C5 65°; C3-C4-C5-N6 75°; C5-N6-C7-C8 -86°; N6-C7-C8-Cl9 -176°,0.8

## COCC/C(=N\CSC)OC

conformer,shape,ΔE (kJ/mol)
1,C1-O2-C3-C4 -177°; O2-C3-C4-C5 65°; C3-C4-C5-N6 -101°; C5-N6-C7-S8 -84°; N6-C7-S8-C9 -61°,0.0
2,C1-O2-C3-C4 -179°; O2-C3-C4-C5 -178°; C3-C4-C5-N6 -91°; C5-N6-C7-S8 99°; N6-C7-S8-C9 62°,3.7
3,C1-O2-C3-C4 -176°; O2-C3-C4-C5 67°; C3-C4-C5-N6 -102°; C5-N6-C7-S8 -85°; N6-C7-S8-C9 -177°,6.2
4,C1-O2-C3-C4 83°; O2-C3-C4-C5 70°; C3-C4-C5-N6 -99°; C5-N6-C7-S8 -81°; N6-C7-S8-C9 -62°,6.4
5,C1-O2-C3-C4 -177°; O2-C3-C4-C5 64°; C3-C4-C5-N6 -104°; C5-N6-C7-S8 176°; N6-C7-S8-C9 -62°,6.6